Calculated geometry (gas phase, Å, at the energy minimum):

C(=N/c1cocn1)/[C@@H]1CCC[C@H]2CNC[C@H]21, C12H17N3O:

33
C12H17N3O
H -1.381 3.121 -0.812
H -2.826 -1.507 1.319
N 2.520 -0.582 1.292
H 1.702 1.029 -1.413
H 1.089 2.392 -0.475
H 0.242 -0.520 -0.189
C 0.465 0.453 0.248
H 2.267 -3.341 -2.258
C 2.578 -1.663 0.421
C 2.438 -2.897 -1.295
C 0.826 1.413 -0.891
C -0.347 1.560 -1.850
H 3.649 -3.242 1.589
H -0.083 2.232 -2.668
N -2.071 -0.991 0.897
C -1.355 -0.169 1.880
H -0.592 -0.762 2.388
H -2.184 -0.500 -1.152
C -1.944 1.268 0.101
H -0.559 0.586 -2.298
N 2.121 -1.712 -0.900
C -1.580 2.093 -1.128
C -2.540 -0.116 -0.193
C 3.164 -2.850 0.717
O 3.065 -3.660 -0.377
H -2.672 1.827 0.695
H -0.487 1.814 1.627
H -2.015 0.263 2.642
H -3.629 -0.067 -0.246
C 1.623 0.322 1.194
H 1.712 1.129 1.924
C -0.762 0.943 1.024
H -2.434 2.137 -1.809

Rotational constants (GHz): 0.962, 0.336, 0.319

C(=N\c1conn1)/C1CCCCCC1, C10H15N3O:

29
C10H15N3O
H -0.793 1.130 -0.383
H 1.967 0.203 0.586
H -0.012 -0.980 1.669
H -2.026 -0.218 -1.771
H 2.608 4.829 0.184
H -3.098 -2.280 -1.453
H -2.459 -1.208 2.088
H -1.626 -3.209 -1.588
N 3.752 1.865 0.881
H -0.978 -2.812 0.636
C 1.180 0.893 0.267
H -2.701 -3.057 0.716
C -1.937 -2.367 0.356
H -1.232 -1.300 -2.879
O 4.375 3.951 0.799
C -0.016 -0.685 -1.213
C 2.665 2.622 0.477
C -1.364 -1.085 -1.818
H 0.588 -0.205 -1.985
H -0.860 0.527 1.953
C -2.070 -1.028 1.085
N 1.397 2.148 0.170
H 0.541 -1.570 -0.890
C -0.742 -0.288 1.235
N 4.751 2.593 1.075
H -2.803 -0.391 0.582
C 3.095 3.907 0.439
C -2.044 -2.291 -1.168
C -0.156 0.308 -0.050

Rotational constants (GHz): 2.240, 0.250, 0.244

C(=N\c1csc2c1CC2)/c1ccc2ccc3c(c2c1)CCCC3, C21H19NS:

42
C21H19NS
C -0.325 0.150 -0.249
C 3.954 0.545 -2.244
H -1.155 -1.666 1.580
H -4.543 -1.106 4.140
H 4.660 -0.312 0.970
S 6.453 0.538 -3.019
H 2.269 -0.156 -0.493
C -2.789 -1.614 2.976
H 0.192 -0.377 0.543
C -4.464 0.862 -0.062
C 1.852 0.393 -1.342
C -3.848 0.145 0.995
C 0.410 0.623 -1.315
C 6.425 -0.957 -0.273
C -3.749 1.304 -1.140
C -2.497 -0.131 0.942
H -2.087 2.076 -3.097
H -4.232 1.849 -1.939
C -1.725 0.350 -0.163
C -3.898 -0.659 3.383
H -5.526 1.061 0.000
H 4.494 1.489 -4.141
H -5.314 -1.149 1.847
C -4.713 -0.288 2.154
H -2.252 -1.992 3.846
C 4.888 -0.883 0.072
C -1.584 1.536 -2.305
H -3.232 -2.476 2.471
C -2.357 1.065 -1.212
C 4.795 0.954 -3.256
H 7.069 -0.422 0.421
H -3.459 0.242 3.820
N 2.586 0.811 -2.305
H -5.419 0.512 2.383
H 4.397 -1.854 0.123
H 0.360 1.682 -3.190
C 6.045 -0.203 -1.531
C 4.725 -0.133 -1.244
C -1.813 -0.922 2.033
H -1.165 -0.250 2.607
H 6.806 -1.965 -0.424
C -0.236 1.325 -2.363

Rotational constants (GHz): 0.586, 0.091, 0.080

C(=N/c1cscn1)/N1CCCCCc2sccc21, C13H15N3S2:

33
C13H15N3S2
C -1.353 -0.765 0.936
H -1.836 -0.119 -3.338
C 0.014 -1.093 0.424
C 1.999 -0.970 -0.808
C -2.507 -0.011 -1.279
C 2.142 -2.193 -0.227
H -2.421 -2.004 -0.468
H -1.362 0.272 1.277
C -0.276 0.821 -2.263
H -0.029 1.350 3.642
N 0.423 2.300 1.037
S 0.810 -2.569 0.788
H 2.733 -0.508 -1.450
C 1.222 1.496 1.841
C 0.119 2.011 -0.173
H -1.560 -1.382 1.812
N 0.334 0.900 -0.937
C 3.067 0.435 2.386
H -3.422 -0.889 0.441
S 2.153 0.232 3.825
C 0.783 -0.341 -0.420
H -0.429 2.773 -0.721
H -0.650 1.815 -2.508
C 0.881 1.126 3.115
H 2.967 -2.879 -0.313
C -2.472 -0.978 -0.092
C -1.407 -0.200 -2.337
H 0.495 0.570 -2.994
H -2.492 1.017 -0.905
H 4.059 0.022 2.298
N 2.482 1.107 1.439
H -3.475 -0.139 -1.764
H -0.991 -1.206 -2.263

Rotational constants (GHz): 0.577, 0.318, 0.280

C(=N/c1cscn1)/c1cc[nH]c1, C8H7N3S:

19
C8H7N3S
H -0.182 -0.260 1.238
H -0.052 0.563 -2.775
C 2.684 -0.771 1.486
H 1.062 -3.097 -0.509
N 2.327 -0.132 0.409
H 3.223 -0.310 2.299
S 2.244 -2.428 1.543
C 1.530 -2.271 -0.003
C -0.854 0.333 0.646
H -3.400 2.175 0.124
H -2.133 1.853 -2.010
C 1.659 -0.982 -0.441
N 1.240 -0.516 -1.692
C -0.759 0.622 -0.753
C -1.842 1.423 -1.068
C 0.190 0.209 -1.774
C -1.974 0.963 1.114
N -2.565 1.624 0.064
H -2.398 1.000 2.101

Rotational constants (GHz): 1.849, 0.520, 0.452

C(=N\c1cscn1)/c1cc[nH]c1, C8H7N3S:

19
C8H7N3S
H -3.648 2.548 1.104
C -2.276 1.453 2.288
H -2.697 1.675 3.252
H 2.785 -1.719 -3.731
C -0.110 0.110 -0.334
S 3.692 -2.534 -1.600
N 1.666 -1.042 -2.091
N 0.827 -0.614 0.162
H -2.402 1.825 -0.945
H 3.003 -2.220 0.741
C 2.633 -1.691 -2.663
C 1.733 -1.196 -0.722
C -1.192 0.699 1.933
C -1.091 0.750 0.510
H -0.533 0.165 2.592
C -2.128 1.541 0.056
C 2.768 -1.974 -0.279
H -0.194 0.264 -1.411
N -2.837 1.960 1.139

Rotational constants (GHz): 3.988, 0.312, 0.290